Computed reaction enthalpies from bond strengths (isolated molecules, 298.15 K, bond dissociation enthalpies in kJ/mol, ±3 kJ/mol)

CP(C)C1CCC2(S(C)(=O)=O)CCCCCC2C1 + chlorine (ClCl) → CP(C)C1CCC2(S(C)(=O)=O)CCCCCC2(Cl)C1 + hydrogen chloride (Cl): ΔH -104 kJ/mol
  broken: C-H in CP(C)C1CCC2(S(C)(=O)=O)CCCCCC2C1 374, Cl-Cl in chlorine (ClCl) 242
  formed: C-Cl in CP(C)C1CCC2(S(C)(=O)=O)CCCCCC2(Cl)C1 289, H-Cl in hydrogen chloride (Cl) 431